# Conformers of C#C[C@]1([C@@H](O)CO)N[C@H](C(N)=O)CN1/C=C\[C@H](N)C(N)=O, calculated (gas phase, atoms numbered as in the SMILES, hydrogens last, from a machine-learned potential, ±0.4 kJ/mol)

conformer	shape	ΔE (kJ/mol)
1	C2-C3-C4-O5 58°; C3-C4-O5-H24 100°; C3-C4-C6-O7 -87°; C4-C6-O7-H27 85°; N8-C9-C10-N11 159°; hydrogen bond O5-H···O7 2.00 Å; hydrogen bond O7-H···O21 1.97 Å; hydrogen bond N8-H···O12 2.19 Å	0.0
2	C2-C3-C4-O5 173°; C3-C4-O5-H24 -46°; C3-C4-C6-O7 -69°; C4-C6-O7-H27 -55°; N8-C9-C10-N11 -144°; hydrogen bond N8-H···O7 2.13 Å	26.6
3	C2-C3-C4-O5 178°; C3-C4-O5-H24 163°; C3-C4-C6-O7 -175°; C4-C6-O7-H27 168°; N8-C9-C10-N11 148°; hydrogen bond O5-H···O7 2.11 Å; hydrogen bond N8-H···O12 2.20 Å	27.9
4	C2-C3-C4-O5 177°; C3-C4-O5-H24 160°; C3-C4-C6-O7 -175°; C4-C6-O7-H27 167°; N8-C9-C10-N11 158°; hydrogen bond O5-H···O7 2.13 Å; hydrogen bond N8-H···O12 2.18 Å; hydrogen bond N18-H···O5 2.29 Å	28.7
5	C2-C3-C4-O5 -169°; C3-C4-O5-H24 43°; C3-C4-C6-O7 86°; C4-C6-O7-H27 -162°; N8-C9-C10-N11 169°; hydrogen bond O5-H···N8 2.06 Å; hydrogen bond N8-H···O12 2.13 Å	33.9